Enthalpies of homolysis, calculated (gas phase, 298.15 K, some bonds left out, machine-learned potential, ±0.02 eV)

**CC(=O)Oc1ccncc1-c1ccccc1**

bond  radicals formed                     enthalpy of homolysis (eV)
C-C   [CH3] + O=[C]Oc1ccncc1-c1ccccc1     4.106
C-O   C[C]=O + [O]c1ccncc1-c1ccccc1       3.461
C-O   CC([O])=O + [c]1ccncc1-c1ccccc1     4.328
C-C   CC(=O)Oc1[c]cncc1 + [c]1ccccc1      5.172
C-H   [CH2]C(=O)Oc1ccncc1-c1ccccc1 + [H]  4.287
C-H   CC(=O)Oc1[c]cncc1-c1ccccc1 + [H]    4.989
C-H   CC(=O)Oc1c[c]ncc1-c1ccccc1 + [H]    4.677
C-H   CC(=O)Oc1ccn[c]c1-c1ccccc1 + [H]    4.665
C-H   CC(=O)Oc1ccncc1-c1[c]cccc1 + [H]    4.898
C-H   CC(=O)Oc1ccncc1-c1c[c]ccc1 + [H]    4.892
C-H   CC(=O)Oc1ccncc1-c1cc[c]cc1 + [H]    4.898

**O=c1cc(C2CCC2)[nH]c(=O)[nH]1**

bond  radicals formed                        enthalpy of homolysis (eV)
C-C   O=c1c[c][nH]c(=O)[nH]1 + [CH]1CCC1     4.668
C-H   O=c1[c]c(C2CCC2)[nH]c(=O)[nH]1 + [H]   5.174
C-H   O=c1cc([C]2CCC2)[nH]c(=O)[nH]1 + [H]   3.740
C-H   O=c1cc(C2[CH]CC2)[nH]c(=O)[nH]1 + [H]  4.331
C-H   O=c1cc(C2C[CH]C2)[nH]c(=O)[nH]1 + [H]  4.326
N-H   O=C1C=C(C2CCC2)[N]C(=O)N1 + [H]        4.341
N-H   O=C1C=C(C2CCC2)NC(=O)[N]1 + [H]        5.272

**CC(=O)c1ncccc1[N+](=O)[O-]**

bond  radicals formed                       enthalpy of homolysis (eV)
C-C   C[C]=O + O=[N+]([O-])c1[c]nccc1       3.857
C-H   [CH2]C(=O)c1ncccc1[N+](=O)[O-] + [H]  4.157
C-H   CC(=O)c1n[c]ccc1[N+](=O)[O-] + [H]    4.719
C-H   CC(=O)c1nc[c]cc1[N+](=O)[O-] + [H]    4.957
C-H   CC(=O)c1ncc[c]c1[N+](=O)[O-] + [H]    4.995
C-N   CC(=O)c1[c]cccn1 + O=[N+][O-]         2.886